# Conformers of c1cc2nc3c(cc2cn1)NCCCC3 (computed, isolated molecules, atoms numbered as in the SMILES, hydrogens last, ±0.004 eV)

| conformer | shape | energy above the lowest (eV) |
| --- | --- | --- |
| 1 | differs in other angles | 0.000 |
| 2 | differs in other angles | 0.091 |